## Geometry and vibrations, calculated (gas phase, Å, at the energy minimum)

### CC(=O)N[C@@H]1CO[C@@H](C(N)=O)[C@H]2SCNC[C@H]21, C10H17N3O3S

34
CC(=O)N[C@@H]1CO[C@@H](C(N)=O)[C@H]2SCNC[C@H]21
C -3.194 -0.492 3.077
C -1.871 -0.177 2.427
O -0.830 -0.152 3.064
N -1.914 0.082 1.092
C -0.726 0.414 0.334
C -1.074 1.508 -0.668
O 0.040 1.882 -1.454
C 0.565 0.789 -2.184
C 1.684 1.260 -3.102
N 2.064 2.542 -2.942
O 2.165 0.489 -3.910
C 1.044 -0.327 -1.261
S 2.439 0.263 -0.247
C 2.570 -1.251 0.787
N 1.370 -1.645 1.459
C 0.278 -1.936 0.550
C -0.126 -0.794 -0.390
H -4.026 -0.502 2.376
H -3.119 -1.461 3.564
H -3.382 0.253 3.847
H -2.790 -0.021 0.612
H 0.000 0.807 1.043
H -1.405 2.406 -0.151
H -1.886 1.161 -1.326
H -0.214 0.373 -2.836
H 1.659 3.095 -2.210
H 2.851 2.876 -3.465
H 1.401 -1.146 -1.889
H 2.898 -2.064 0.138
H 3.357 -1.038 1.506
H 1.076 -0.968 2.154
H 0.574 -2.789 -0.067
H -0.582 -2.249 1.140
H -0.895 -1.190 -1.069

Harmonic vibrations (cm^-1): 46, 54, 61, 75, 85, 102, 125, 146, 172, 212, 237, 264, 270, 297, 302, 367, 379, 408, 415, 429, 454, 486, 503, 548, 558, 609, 618, 632, 665, 674, 697, 745, 773, 818, 859, 891, 921, 940, 950, 984, 1012, 1044, 1049, 1060, 1077, 1086, 1115, 1130, 1139, 1156, 1180, 1191, 1230, 1232, 1255, 1263, 1298, 1300, 1314, 1325, 1336, 1339, 1359, 1360, 1392, 1407, 1411, 1421, 1424, 1472, 1480, 1488, 1496, 1504, 1512, 1552, 1614, 1739, 1773, 2957, 2975, 2995, 3025, 3049, 3058, 3059, 3096, 3109, 3119, 3130, 3144, 3147, 3516, 3604, 3635, 3746
Zero-point energy: 746 kJ/mol
Entropy at 298.15 K (vibrations below 60 cm^-1 counted as 60): 548.9 J/(mol K)
Rotational constants (GHz): 0.785, 0.298, 0.246

### COC(=O)[C@@H](CC=O)CSC, C7H12O3S

23
COC(=O)[C@@H](CC=O)CSC
C -1.274 -1.701 2.987
O -0.484 -1.046 1.987
C -1.061 -0.983 0.776
O -2.147 -1.444 0.534
C -0.191 -0.229 -0.202
C -0.629 -0.479 -1.637
C 0.500 -0.276 -2.618
O 1.631 -0.651 -2.408
C -0.265 1.263 0.157
S 0.595 2.351 -0.993
C 2.302 1.924 -0.617
H -1.501 -2.718 2.680
H -0.668 -1.696 3.886
H -2.204 -1.161 3.145
H 0.834 -0.579 -0.073
H -1.476 0.152 -1.906
H -0.960 -1.515 -1.749
H 0.236 0.186 -3.582
H -1.306 1.590 0.131
H 0.117 1.431 1.163
H 2.494 2.052 0.447
H 2.533 0.909 -0.932
H 2.924 2.619 -1.175

Harmonic vibrations (cm^-1): 31, 68, 83, 106, 140, 147, 159, 161, 182, 197, 224, 272, 318, 326, 372, 474, 592, 686, 731, 748, 795, 834, 836, 934, 938, 971, 989, 1014, 1042, 1088, 1132, 1174, 1186, 1213, 1229, 1266, 1282, 1321, 1358, 1363, 1407, 1419, 1460, 1473, 1477, 1480, 1496, 1497, 1508, 1763, 1791, 2964, 3043, 3048, 3049, 3066, 3080, 3102, 3111, 3137, 3148, 3150, 3180
Zero-point energy: 489 kJ/mol
Entropy at 298.15 K (vibrations below 60 cm^-1 counted as 60): 478.2 J/(mol K)
Rotational constants (GHz): 1.425, 0.582, 0.496

### C=C[C@@H]1SCS[C@@]2(CNc3nc(/C=N/O)ns3)CCOC[C@H]12, C13H18N4O2S3

40
C=C[C@@H]1SCS[C@@]2(CNc3nc(/C=N/O)ns3)CCOC[C@H]12
C -1.971 -2.376 -2.486
C -2.510 -1.777 -1.426
C -2.823 -0.310 -1.264
S -2.669 0.528 -2.875
C -2.472 2.207 -2.282
S -0.890 2.526 -1.472
C -0.708 1.041 -0.392
C 0.258 0.055 -1.072
N 1.537 0.652 -1.404
C 2.627 0.503 -0.631
N 2.674 -0.252 0.440
C 3.933 -0.176 0.962
C 4.299 -0.896 2.178
N 3.418 -1.576 2.804
O 3.982 -2.167 3.933
N 4.853 0.567 0.388
S 4.156 1.273 -0.943
C -0.139 1.579 0.932
C -0.166 0.541 2.040
O -1.498 0.092 2.251
C -1.974 -0.554 1.098
C -2.079 0.402 -0.100
H -1.656 -1.827 -3.363
H -1.834 -3.447 -2.494
H -2.816 -2.394 -0.590
H -3.882 -0.262 -0.994
H -2.498 2.854 -3.157
H -3.301 2.478 -1.632
H -0.193 -0.310 -1.991
H 0.460 -0.795 -0.424
H 1.544 1.355 -2.122
H 5.324 -0.821 2.525
H 3.239 -2.640 4.315
H -0.747 2.429 1.244
H 0.878 1.943 0.780
H 0.162 0.984 2.977
H 0.489 -0.306 1.815
H -2.963 -0.943 1.341
H -1.324 -1.403 0.855
H -2.720 1.222 0.236

Harmonic vibrations (cm^-1): 20, 33, 36, 61, 84, 91, 101, 111, 152, 156, 186, 191, 220, 229, 245, 275, 278, 289, 303, 334, 348, 354, 383, 388, 398, 416, 429, 434, 445, 476, 496, 509, 542, 592, 614, 636, 652, 699, 727, 727, 760, 778, 788, 802, 823, 833, 849, 872, 906, 926, 954, 956, 981, 999, 1006, 1018, 1027, 1048, 1065, 1080, 1095, 1102, 1130, 1145, 1156, 1173, 1190, 1225, 1234, 1242, 1264, 1268, 1273, 1314, 1322, 1334, 1338, 1344, 1368, 1380, 1386, 1398, 1403, 1423, 1432, 1451, 1454, 1473, 1483, 1504, 1508, 1524, 1536, 1604, 1676, 1687, 3000, 3014, 3035, 3040, 3051, 3062, 3085, 3092, 3100, 3118, 3129, 3149, 3150, 3160, 3162, 3243, 3633, 3839
Zero-point energy: 826 kJ/mol
Entropy at 298.15 K (vibrations below 60 cm^-1 counted as 60): 630.7 J/(mol K)
Rotational constants (GHz): 0.360, 0.142, 0.124

### C=C[C@@H]1SCS[C@]2(CNc3nc(/C=N/O)ns3)CCOC[C@H]12, C13H18N4O2S3

40
C=C[C@@H]1SCS[C@]2(CNc3nc(/C=N/O)ns3)CCOC[C@H]12
C -1.644 -0.046 2.495
C -0.315 -0.133 2.459
C 0.451 -0.490 1.218
S 1.642 -1.788 1.677
C 2.280 -2.125 0.031
S 3.098 -0.728 -0.762
C 1.748 0.503 -0.802
C 0.740 0.032 -1.869
N -0.436 0.878 -1.982
C -1.660 0.484 -1.577
N -1.961 -0.738 -1.203
C -3.290 -0.773 -0.867
C -3.820 -2.062 -0.416
N -5.036 -2.169 -0.044
O -5.307 -3.479 0.336
N -4.025 0.310 -0.949
S -3.040 1.531 -1.481
C 2.406 1.806 -1.280
C 3.269 2.458 -0.214
O 2.516 2.692 0.957
C 2.070 1.467 1.514
C 1.102 0.749 0.576
H -2.249 -0.249 1.621
H -2.160 0.235 3.402
H 0.261 0.072 3.354
H -0.248 -0.930 0.504
H 3.045 -2.892 0.135
H 1.484 -2.520 -0.600
H 1.260 0.001 -2.827
H 0.375 -0.969 -1.657
H -0.320 1.839 -2.248
H -3.143 -2.910 -0.410
H -6.232 -3.437 0.589
H 2.995 1.609 -2.180
H 1.617 2.516 -1.545
H 4.135 1.830 0.017
H 3.624 3.429 -0.554
H 1.566 1.727 2.441
H 2.925 0.825 1.745
H 0.275 1.447 0.397

Harmonic vibrations (cm^-1): 13, 23, 33, 51, 65, 87, 89, 128, 138, 148, 164, 190, 198, 220, 244, 250, 268, 291, 304, 328, 339, 356, 361, 372, 384, 387, 436, 441, 443, 472, 485, 505, 562, 584, 598, 633, 679, 694, 715, 727, 745, 756, 778, 789, 826, 851, 862, 885, 908, 949, 951, 960, 978, 1004, 1014, 1024, 1026, 1046, 1058, 1067, 1094, 1125, 1145, 1157, 1172, 1177, 1194, 1224, 1226, 1241, 1252, 1262, 1281, 1302, 1320, 1323, 1335, 1342, 1344, 1368, 1380, 1386, 1399, 1427, 1441, 1450, 1458, 1469, 1488, 1502, 1510, 1513, 1543, 1589, 1680, 1686, 3009, 3014, 3019, 3034, 3055, 3060, 3069, 3070, 3109, 3122, 3126, 3146, 3147, 3155, 3155, 3241, 3657, 3837
Zero-point energy: 824 kJ/mol
Entropy at 298.15 K (vibrations below 60 cm^-1 counted as 60): 638.5 J/(mol K)
Rotational constants (GHz): 0.361, 0.151, 0.132